**Calculated reaction thermochemistry (gas phase, 298.15 K, ±3 kJ/mol)**

{"reaction": "CS(=O)(=O)c1nc(Br)co1 + ClCl = CS(=O)(=O)c1nc(Br)c(Cl)o1 + Cl", "type": "chlorination of the aromatic ring", "reaction_enthalpy_kj_per_mol": -101.6}
{"reaction": "CS(=O)(=O)c1nc(Br)co1 + O[N+](=O)[O-] = CS(=O)(=O)c1nc(Br)c([N+](=O)[O-])o1 + O", "type": "nitration of the aromatic ring with nitric acid", "reaction_enthalpy_kj_per_mol": -73.3}
{"reaction": "CS(=O)(=O)c1nc(Br)co1 + ClCl = O=S(=O)(CCl)c1nc(Br)co1 + Cl", "type": "chlorination of a saturated carbon", "reaction_enthalpy_kj_per_mol": -90.5}
{"reaction": "CS(=O)(=O)c1nc(Br)co1 + Cl = CS(=O)(=O)c1nc(Cl)co1 + Br", "type": "exchange of bromine for chlorine", "reaction_enthalpy_kj_per_mol": 4.2}